Reaction energies, computed (isolated molecules, 298.15 K, machine-learned potential, ±0.7 kcal/mol)

reaction: reaction enthalpy (kcal/mol), Gibbs energy of reaction (kcal/mol)
O=C(C=CCC1CC1)CO + [H][H] → CC(C)CC=CC(=O)CO: -37.8, -30.0
O=C(C=CCC1CC1)CO + CN → CN=C(C=CCC1CC1)CO + O: -0.8, 0.4
O=C(C=CCC1CC1)CO + C#N → N#CC(O)(C=CCC1CC1)CO: -7.8, 3.5
O=C(C=CCC1CC1)CO + CO → COC(O)(C=CCC1CC1)CO: -3.9, 9.1